**Bonds broken and formed (computed, gas phase, 298.15 K, bond dissociation enthalpies in kcal/mol, ±0.5 kcal/mol)**

O=C(O)C1CCC(Br)C1 + Br → O=C(O)Br + BrC1CCCC1: ΔH 11.3 kcal/mol
  broken: C-C in O=C(O)C1CCC(Br)C1 89.8, Br-H in Br 87.2
  formed: C-Br in O=C(O)Br 68.8, C-H in BrC1CCCC1 96.9

O=C(O)C1CCC(F)C1 + C → CC1CCC(C(=O)O)C1 + F: ΔH -5.1 kcal/mol
  broken: C-F in O=C(O)C1CCC(F)C1 113.5, C-H in C 104.7
  formed: C-C in CC1CCC(C(=O)O)C1 87.0, F-H in F 136.3

O=C(O)C1CCC(O)C1 + N → NC1CCC(O)C1 + O=CO: ΔH 13.7 kcal/mol
  broken: C-C in O=C(O)C1CCC(O)C1 91.5, N-H in N 107.2
  formed: C-N in NC1CCC(O)C1 86.6, C-H in O=CO 98.4

O=C(O)CC1CCC(B(O)O)C1 + O → OB(O)C1CCC(O)C1 + CC(=O)O: ΔH 7.3 kcal/mol
  broken: C-C in O=C(O)CC1CCC(B(O)O)C1 84.5, O-H in O 118.6
  formed: C-O in OB(O)C1CCC(O)C1 97.2, C-H in CC(=O)O 98.6

O=C(O)CC1CCC(c2cccs2)C1 + C → CC1CCC(c2cccs2)C1 + CC(=O)O: ΔH 3.0 kcal/mol
  broken: C-C in O=C(O)CC1CCC(c2cccs2)C1 82.9, C-H in C 104.7
  formed: C-C in CC1CCC(c2cccs2)C1 86.0, C-H in CC(=O)O 98.6